# Conformers of CNc1c(S)[nH]c2c1C[C@H](N(C)C)C[C@@H](O[C@@H]1CS1)CC2 (calculated, gas phase, atoms numbered as in the SMILES, hydrogens last, machine-learned potential, ±0.4 kJ/mol)

conformer: shape | energy above the lowest (kJ/mol)
1: C1-N2-C3-C4 -100°; C3-C4-S5-H26 -97°; C9-C10-N11-C12 177°; C14-C15-O16-C17 -93°; C15-O16-C17-C18 166° | 0.00
2: C1-N2-C3-C4 -29°; C3-C4-S5-H26 -88°; C9-C10-N11-C12 -49°; C14-C15-O16-C17 -102°; C15-O16-C17-C18 158° | 9.89
3: C1-N2-C3-C4 -115°; C3-C4-S5-H26 -94°; C9-C10-N11-C12 77°; C14-C15-O16-C17 -98°; C15-O16-C17-C18 30° | 10.16
4: C1-N2-C3-C4 -31°; C3-C4-S5-H26 -88°; C9-C10-N11-C12 -62°; C14-C15-O16-C17 -96°; C15-O16-C17-C18 161° | 11.00
5: C1-N2-C3-C4 31°; C3-C4-S5-H26 89°; C9-C10-N11-C12 169°; C14-C15-O16-C17 -162°; C15-O16-C17-C18 149° | 12.24